Calculated electron affinities of radicals (isolated molecules, 298.15 K, ±0.02 eV)

radical,anion,electron affinity (eV)
N#C[C]1CCC(=O)C(F)C1,N#C[C-]1CCC(=O)C(F)C1,1.969
N#CC1C[CH]C(=O)C(F)C1,N#CC1C[CH-]C(=O)C(F)C1,2.359
N#CC1CCC(=O)[C](F)C1,N#CC1CCC(=O)[C-](F)C1,2.135
N#C[C]1CCC(=O)C(N)C1,N#C[C-]1CCC(=O)C(N)C1,1.788
N#CC1C[CH]C(=O)C(N)C1,N#CC1C[CH-]C(=O)C(N)C1,2.305
N#CC1CCC(=O)[C](N)C1,N#CC1CCC(=O)[C-](N)C1,1.528
N#CC1CCC(=O)C([NH])C1,N#CC1CCC(=O)C([NH-])C1,1.906